Computed effects of one substituent (isolated molecules, 298.15 K, machine-learned potential, ±2 kJ/mol)

**Addition of methanol to the carbonyl group with CO**

substituent: molecule; product; reaction enthalpy (kJ/mol)
acetamido: CCC(=O)CNC(C)=O; CCC(O)(CNC(C)=O)OC; -35.5
hydroxy: CCC(=O)CO; CCC(O)(CO)OC; -39.3
carboxy: CCC(=O)CC(=O)O; CCC(O)(CC(=O)O)OC; -50.4
methylsulfonyl: CCC(=O)CS(C)(=O)=O; CCC(O)(CS(C)(=O)=O)OC; -48.9
4-nitrophenyl: CCC(=O)Cc1ccc([N+](=O)[O-])cc1; CCC(O)(Cc1ccc([N+](=O)[O-])cc1)OC; -42.3
methyl: CCC(=O)CC; CCC(O)(CC)OC; -32.4
acetoxy: CCC(=O)COC(C)=O; CCC(O)(COC(C)=O)OC; -44.7
H: CCC(C)=O (2-butanone); CCC(C)(O)OC; -34.1
fluoro: CCC(=O)CF; CCC(O)(CF)OC; -41.0
cyanomethyl: CCC(=O)CCC#N; CCC(O)(CCC#N)OC; -36.0
trifluoromethyl: CCC(=O)CC(F)(F)F; CCC(O)(CC(F)(F)F)OC; -38.5
vinyl: C=CCC(=O)CC; C=CCC(O)(CC)OC; -42.4

**Bond dissociation enthalpy**

substituent: molecule; product; bond dissociation enthalpy (kJ/mol)
formyl: Nc1ccc(C=O)cc1; Nc1c[c]c(C=O)cc1 + [H]; 473.6
trifluoromethyl: Nc1ccc(C(F)(F)F)cc1; Nc1c[c]c(C(F)(F)F)cc1 + [H]; 476.7
cyclopropyl: Nc1ccc(C2CC2)cc1 ((4-aminophenyl)cyclopropane); Nc1c[c]c(C2CC2)cc1 + [H]; 470.8
methylsulfinyl: CS(=O)c1ccc(N)cc1; CS(=O)c1[c]cc(N)cc1 + [H]; 471.1
dimethylamino: CN(C)c1ccc(N)cc1; CN(C)c1[c]cc(N)cc1 + [H]; 464.6
acetamido: CC(=O)Nc1ccc(N)cc1; CC(=O)Nc1[c]cc(N)cc1 + [H]; 471.8
methylthio: CSc1ccc(N)cc1; CSc1[c]cc(N)cc1 + [H]; 473.0
hydroxymethyl: Nc1ccc(CO)cc1; Nc1c[c]c(CO)cc1 + [H]; 471.1
H: Nc1ccccc1 (aniline); Nc1c[c]ccc1 + [H]; 470.3
amino: Nc1ccc(N)cc1; Nc1[c]cc(N)cc1 + [H]; 472.6
fluoro: Nc1ccc(F)cc1; Nc1c[c]c(F)cc1 + [H]; 480.9
methylsulfonyl: CS(=O)(=O)c1ccc(N)cc1; CS(=O)(=O)c1[c]cc(N)cc1 + [H]; 478.5
acetyl: CC(=O)c1ccc(N)cc1; CC(=O)c1[c]cc(N)cc1 + [H]; 467.2
bromo: Nc1ccc(Br)cc1; Nc1c[c]c(Br)cc1 + [H]; 476.2
hydroxy: Nc1ccc(O)cc1; Nc1c[c]c(O)cc1 + [H]; 473.0
tert-butyl: CC(C)(C)c1ccc(N)cc1; CC(C)(C)c1[c]cc(N)cc1 + [H]; 464.9
chloro: Nc1ccc(Cl)cc1; Nc1c[c]c(Cl)cc1 + [H]; 478.0
phenyl: Nc1ccc(-c2ccccc2)cc1 ((4-aminophenyl)benzene); Nc1c[c]c(-c2ccccc2)cc1 + [H]; 469.9
acetoxy: CC(=O)Oc1ccc(N)cc1; CC(=O)Oc1[c]cc(N)cc1 + [H]; 476.1
ethynyl: C#Cc1ccc(N)cc1 ((4-aminophenyl)acetylene); C#Cc1[c]cc(N)cc1 + [H]; 475.9

**Deprotonation enthalpy**

substituent: molecule; product; deprotonation enthalpy (kJ/mol)
4-chlorophenyl: CC(=O)OC(Cc1ccc(Cl)cc1)C(=O)O; CC(=O)OC(Cc1ccc(Cl)cc1)C(=O)[O-]; 1389.9
2-furyl: CC(=O)OC(Cc1ccco1)C(=O)O; CC(=O)OC(Cc1ccco1)C(=O)[O-]; 1399.3
H: CC(=O)OC(C)C(=O)O; CC(=O)OC(C)C(=O)[O-]; 1412.3
methoxycarbonyl: COC(=O)CC(OC(C)=O)C(=O)O; COC(=O)CC(OC(C)=O)C(=O)[O-]; 1393.3
dihydroxyboryl: CC(=O)OC(CB(O)O)C(=O)O; CC(=O)OC(CB(O)O)C(=O)[O-]; 1366.2
2-hydroxyethyl: CC(=O)OC(CCCO)C(=O)O; CC(=O)OC(CCCO)C(=O)[O-]; 1368.7